Isomers (computed, gas phase, 298.15 K):

C14H19OP (±0.3 kcal/mol):

isomer                             relative enthalpy (kcal/mol)
C=C[C@@H](O/C=C\c1ccc(C)cc1)P(C)C  0.1
C=C[C@@H](O/C=C/c1ccc(C)cc1)P(C)C  0.0

C9H14N6O3 (±0.8 kcal/mol):

isomer                                    relative enthalpy (kcal/mol)
CN(C/C=N/O)c1cnncc1NC(=O)CNO              82.5
CCN(C#N)c1nc(/C=N\OCCO)nn1CO              53.0
CC(=O)N[C@@H](OC(=O)C1CC1)N(C)c1nn[nH]n1  13.6
NC(=O)[C@@H]1NCCCC[C@@H]1OC(=O)n1cnnn1    0.0

C12H24NP (±0.2 kcal/mol):

isomer                               relative enthalpy (kcal/mol)
CP(C)[C@@H]1CC[C@@H]2CNCCC[C@H]2C1   4.4
CP(C)[C@@H]1CC[C@@H]2CNCCC[C@@H]2C1  3.0
CP(C)[C@@H]1CC[C@H]2CNCCC[C@H]2C1    1.6
CP(C)[C@@H]1CC[C@H]2CNCCC[C@@H]2C1   0.0

C9H20N2O2S (±0.2 kcal/mol):

isomer                              relative enthalpy (kcal/mol)
CN[C@@H]1CCCC[C@H](S(C)(=O)=O)NC1   1.6
CN[C@@H]1CCCC[C@@H](S(C)(=O)=O)NC1  0.0